**Computed isomers (isolated molecules, 298.15 K)**

C11H17N3O4S2 (±1.3 kJ/mol):

isomer                                             relative enthalpy (kJ/mol)
CS(=O)(=O)[C@@]1(S(=O)(=O)Nc2ccncc2)CC[C@H](N)C1   0.8
CS(=O)(=O)[C@@]1(S(=O)(=O)Nc2ccncc2)CC[C@@H](N)C1  0.0

C18H22N2OS (±1.3 kJ/mol):

isomer                                            relative enthalpy (kJ/mol)
NNc1ccc2c([C@@H](O)[C@@]34CCCS[C@H]3CC4)cccc2c1   59.9
NNc1ccc2c([C@@H](O)[C@]34CCCS[C@@H]3CC4)cccc2c1   44.6
NNc1ccc2c([C@@H](O)[C@]34CCCS[C@H]3CC4)cccc2c1    4.6
NNc1ccc2c([C@@H](O)[C@@]34CCCS[C@@H]3CC4)cccc2c1  0.0

C10H11N (±2 kJ/mol):

isomer                   relative enthalpy (kJ/mol)
C[C@@H]1C=C1c1ccc(N)cc1  45.3
C#Cc1cccc(C(C)C)n1       0.0

C2H6ClNSi (±1 kJ/mol):

isomer                 relative enthalpy (kJ/mol)
[SiH3]/C=N\CCl         34.6
[SiH3][N@@]1C[C@H]1Cl  16.8
[SiH3]C/N=C\Cl         0.0

C4H9BrOS2 (±1.5 kJ/mol):

isomer                   relative enthalpy (kJ/mol)
C[S@@](=O)[C@@H](Br)CCS  11.8
COCCSSCBr                0.0

C12H24Si (±1 kJ/mol):

isomer                               relative enthalpy (kJ/mol)
C=C[C@@H]1CCCC[C@@H]([Si](C)(C)C)C1  0.4
C=C[C@@H]1CCCC[C@H]([Si](C)(C)C)C1   0.0

C8H11NO (±0.8 kJ/mol):

isomer                        relative enthalpy (kJ/mol)
C[C@@H]1CCC(=O)[C@H](C#N)C1   3.7
C[C@@H]1CCC(=O)[C@@H](C#N)C1  0.0

C7H8N2O2 (±2 kJ/mol):

isomer                  relative enthalpy (kJ/mol)
CCc1ccncc1[N+](=O)[O-]  309.3
COC(=O)c1ccncc1N        8.9
NC(=O)c1cnccc1CO        2.0
NCc1ccncc1C(=O)O        0.0